Distorted molecules, calculated positions (Å) and forces (meV/Å, ±9). Atoms in the order of the SMILES, hydrogens last

# C=C(C)[C@H]1CC[C@H]1c1cccs1

Energy above the relaxed shape: 1201 meV

atom,x (Å),y (Å),z (Å),Fx (meV/Å),Fy (meV/Å),Fz (meV/Å)
C1,-0.807,2.252,-0.303,1350,-897,-657
C2,0.313,1.522,-0.332,1009,-576,2410
C3,1.216,1.260,-1.495,-1396,2408,-1840
C4,0.876,0.878,0.972,608,1683,525
C5,0.131,1.233,2.338,191,-2005,-1015
C6,-0.763,-0.017,2.124,5106,-3289,2049
C7,0.429,-0.560,1.182,-925,-1631,-612
C8,0.074,-1.382,-0.054,63,-712,640
C9,-1.108,-1.416,-0.772,2426,-747,127
C10,-1.093,-2.291,-1.865,3463,-1161,293
C11,0.149,-2.959,-1.959,-1394,217,110
S12,1.192,-2.602,-0.661,-663,1118,57
H13,-1.111,2.649,-1.228,-716,661,-883
H14,-1.383,2.400,0.570,-422,181,645
H15,0.748,1.758,-2.413,542,-735,989
H16,2.180,1.774,-1.395,-93,-483,288
H17,1.305,0.225,-1.723,351,-818,30
H18,1.996,1.011,1.034,-1092,45,-310
H19,-0.462,2.081,2.430,-429,1995,109
H20,0.802,1.091,3.191,-227,131,-219
H21,-1.629,-0.004,1.623,-3135,924,-1932
H22,-0.874,-0.794,2.930,-94,1213,-232
H23,1.182,-1.176,1.744,-702,850,-141
H24,-1.855,-0.777,-0.513,-2138,1552,480
H25,-1.785,-2.468,-2.616,-1519,23,-943
H26,0.462,-3.683,-2.698,-166,52,33

Bond to hydrogen, length, relaxed length, force on H away from its neighbour:
C1–H13 1.051 1.081 1233
C1–H14 1.056 1.081 789
C3–H15 1.144 1.088 -1335
C3–H16 1.097 1.092 -282
C3–H17 1.064 1.092 819
C4–H18 1.130 1.091 -1094
C5–H19 1.039 1.087 1883
C5–H20 1.095 1.088 -327
C6–H21 1.001 1.088 3693
C6–H22 1.125 1.087 -995
C7–H23 1.124 1.092 -1007
C9–H24 1.017 1.079 2669
C10–H25 1.036 1.079 1694
C11–H26 1.081 1.076 -105

# CS(=O)(=O)[C@](N)(C#N)CCN

Energy above the relaxed shape: 9220 meV

atom,x (Å),y (Å),z (Å),Fx (meV/Å),Fy (meV/Å),Fz (meV/Å)
C1,-1.516,-2.466,-0.658,-1469,-2709,899
S2,-1.750,-0.778,-0.385,-1025,-4134,11827
O3,-2.436,-0.724,1.010,1773,508,-4504
O4,-2.326,-0.224,-1.492,-1318,2798,-4182
C5,-0.009,-0.322,-0.006,-3389,5548,477
N6,0.427,-0.136,-1.253,16513,-6937,6726
C7,0.660,-1.096,0.935,-8794,12341,-13545
N8,1.088,-1.776,1.576,9692,-14633,14439
C9,-0.172,1.142,0.514,-1,2341,346
C10,1.076,1.917,1.108,4014,-13659,-7547
N11,2.245,1.905,-0.151,-21662,1750,-7518
H12,-0.897,-2.437,-1.546,263,-891,-160
H13,-1.090,-3.111,0.284,-927,2020,-2476
H14,-2.603,-2.856,-0.906,2249,675,378
H15,-0.053,0.161,-1.851,-8983,5861,-10930
H16,1.515,0.170,-1.242,-3671,-448,-476
H17,-0.724,1.169,1.398,-1941,-174,1285
H18,-0.744,1.645,-0.339,888,-176,1422
H19,1.533,1.012,1.719,-656,2622,-291
H20,1.015,2.757,1.463,-1115,8676,4011
H21,2.985,1.947,0.144,18176,1705,7417
H22,1.966,2.806,-0.814,1381,-3083,2403

Bond to hydrogen, length, relaxed length, force on H away from its neighbour:
C1–H12 1.083 1.085 258
C1–H13 1.219 1.086 -3307
C1–H14 1.181 1.088 -2372
N6–H15 0.822 1.015 15309
N6–H16 1.130 1.016 -3660
C9–H17 1.043 1.091 2113
C9–H18 1.144 1.092 -1582
C10–H19 1.184 1.089 -2408
C10–H20 0.914 1.094 9606
N11–H21 0.798 1.011 19693
N11–H22 1.153 1.012 -4125

# C=CC(CN(C)C)(OC)OC

Energy above the relaxed shape: 1571 meV

atom,x (Å),y (Å),z (Å),Fx (meV/Å),Fy (meV/Å),Fz (meV/Å)
C1,1.358,-1.787,1.582,-3874,3222,793
C2,0.372,-0.763,1.568,8050,-2590,-5050
C3,0.451,0.393,0.535,-2115,-4141,-1047
C4,-0.975,0.536,-0.025,-1429,-575,992
N5,-1.667,-0.728,-0.407,-13,1474,2154
C6,-3.081,-0.465,-0.527,-34,-1497,-778
C7,-1.181,-1.337,-1.559,2247,-1173,-1899
O8,0.667,1.556,1.116,1336,2519,545
C9,1.955,1.691,1.671,1594,-586,-344
O10,1.405,0.032,-0.512,-752,-730,1845
C11,1.536,0.954,-1.544,1129,2180,2304
H12,2.108,-1.782,0.856,990,-205,-910
H13,1.303,-2.518,2.361,143,-386,142
H14,-0.272,-0.740,2.283,-4208,443,4055
H15,-1.622,1.044,0.835,1415,-878,-2091
H16,-0.901,1.111,-0.932,-281,1117,-243
H17,-3.547,-1.445,-0.766,-58,561,524
H18,-3.442,-0.052,0.397,-430,162,141
H19,-3.320,0.144,-1.404,-44,589,65
H20,-1.635,-2.315,-1.728,-540,246,-90
H21,-1.220,-0.728,-2.503,-381,-199,488
H22,-0.112,-1.622,-1.468,-446,468,231
H23,2.059,1.050,2.554,67,19,-239
H24,2.009,2.710,1.975,232,732,212
H25,2.828,1.460,0.942,-1661,312,1024
H26,2.517,0.790,-1.964,131,133,-305
H27,0.778,0.905,-2.242,-1499,-431,-1712
H28,1.460,1.986,-1.077,429,-785,-806

Bond to hydrogen, length, relaxed length, force on H away from its neighbour:
C1–H12 1.044 1.079 1343
C1–H13 1.070 1.080 360
C2–H14 0.963 1.083 5838
C4–H15 1.190 1.089 -2655
C4–H16 1.076 1.102 782
C6–H17 1.111 1.089 -583
C6–H18 1.075 1.088 328
C6–H19 1.094 1.102 285
C7–H20 1.091 1.089 18
C7–H21 1.124 1.102 -504
C7–H22 1.110 1.087 -531
C9–H23 1.096 1.090 -197
C9–H24 1.065 1.086 773
C9–H25 1.161 1.091 -1955
C11–H26 1.080 1.086 217
C11–H27 1.032 1.092 2280
C11–H28 1.135 1.090 -1074

# OCC[C@H](O)/C=C\C(F)(F)F

Energy above the relaxed shape: 389 meV

atom,x (Å),y (Å),z (Å),Fx (meV/Å),Fy (meV/Å),Fz (meV/Å)
O1,2.001,-2.209,0.732,-2084,1062,-2449
C2,2.143,-0.802,0.461,-408,-380,-631
C3,1.053,-0.393,-0.546,213,927,2783
C4,-0.352,-0.605,0.016,18,-649,-248
O5,-0.691,-2.000,-0.013,1580,-731,1099
C6,-1.377,0.032,-0.869,-619,-196,-529
C7,-1.928,1.245,-0.796,1099,-966,682
C8,-1.634,2.238,0.228,1525,1947,1714
F9,-0.350,2.186,0.732,-922,-434,-488
F10,-2.436,2.149,1.308,79,-26,-504
F11,-1.729,3.522,-0.224,-399,-1002,-16
H12,2.576,-2.409,1.400,2120,-948,2515
H13,2.055,-0.250,1.394,-116,190,17
H14,3.130,-0.623,0.033,3,85,-10
H15,1.164,-0.917,-1.428,201,-1169,-1903
H16,1.179,0.658,-0.734,143,498,-176
H17,-0.414,-0.197,1.034,25,-150,-169
H18,0.087,-2.503,0.406,-1585,1231,-892
H19,-1.756,-0.628,-1.668,331,312,458
H20,-2.686,1.544,-1.436,-1207,398,-1254

Bond to hydrogen, length, relaxed length, force on H away from its neighbour:
O1–H12 0.904 0.958 3417
C2–H13 1.088 1.093 120
C2–H14 1.091 1.092 21
C3–H15 1.032 1.092 2242
C3–H16 1.075 1.091 534
C4–H17 1.098 1.093 -214
O5–H18 1.017 0.964 -2189
C6–H19 1.103 1.083 -632
C7–H20 1.036 1.080 1772

# N#C/C=N/OC(=O)CCl

Energy above the relaxed shape: 310 meV

atom,x (Å),y (Å),z (Å),Fx (meV/Å),Fy (meV/Å),Fz (meV/Å)
N1,1.415,-2.900,2.466,-1,5,8
C2,0.923,-1.896,2.170,-11,12,-82
C3,0.305,-0.640,1.871,-428,888,-151
N4,0.165,-0.328,0.639,-86,188,-1012
O5,-0.463,0.952,0.448,1037,-2164,5545
C6,-0.651,1.346,-0.753,-75,171,-3514
O7,-1.164,2.404,-0.901,-419,863,-459
C8,-0.188,0.391,-1.831,-42,79,-315
Cl9,-0.516,1.052,-3.428,11,-23,-46
H10,-0.021,0.004,2.679,7,-16,49
H11,0.877,0.210,-1.733,18,3,-9
H12,-0.699,-0.560,-1.728,-11,-6,-13

Bond to hydrogen, length, relaxed length, force on H away from its neighbour:
C3–H10 1.083 1.083 25
C8–H11 1.085 1.085 16
C8–H12 1.084 1.084 9

# O=C(CO)NCc1ccncc1

Energy above the relaxed shape: 5955 meV

atom,x (Å),y (Å),z (Å),Fx (meV/Å),Fy (meV/Å),Fz (meV/Å)
O1,-0.466,-0.567,-2.447,-715,-738,2021
C2,-0.821,-1.257,-1.450,1803,31,-4111
C3,-0.734,-2.771,-1.656,-2485,-155,5853
O4,-0.375,-3.025,-2.870,908,-9713,2233
N5,-1.249,-0.781,-0.320,511,1961,1610
C6,-1.180,0.633,0.043,-1779,2368,-2872
C7,0.121,1.259,0.718,-11601,-3303,-963
C8,1.200,1.004,0.230,13085,-2475,-9015
C9,2.440,1.479,0.922,-4084,-5651,-11097
N10,2.275,1.834,1.999,1135,6197,13833
C11,1.108,2.040,2.644,-175,-1685,-2463
C12,0.017,1.585,1.982,-4759,4032,7104
H13,-0.084,-3.263,-0.674,-1239,1169,-2965
H14,-1.812,-3.181,-1.492,1492,483,198
H15,-0.298,-2.357,-3.373,957,8095,-5224
H16,-1.464,-1.404,0.408,-176,-885,803
H17,-1.376,1.214,-1.017,677,-1381,2552
H18,-2.148,0.793,0.588,1258,318,110
H19,1.432,0.463,-0.897,-1200,1651,3195
H20,3.334,1.307,0.481,2897,-300,-1296
H21,1.089,2.550,3.532,168,728,2138
H22,-1.120,1.780,2.523,3322,-747,-1645

Bond to hydrogen, length, relaxed length, force on H away from its neighbour:
C3–H13 1.276 1.095 -3363
C3–H14 1.165 1.094 -1523
O4–H15 0.840 0.967 9656
N5–H16 0.982 1.005 1195
C6–H17 1.225 1.088 -2973
C6–H18 1.122 1.090 -986
C8–H19 1.271 1.082 -3753
C9–H20 1.012 1.083 3176
C11–H21 1.024 1.081 2213
C12–H22 1.274 1.082 -3777